Computed conformers (gas phase, atoms numbered as in the SMILES, hydrogens last, from a machine-learned potential, ±0.1 kcal/mol)

**C=C(C)CC(=N)C#CC**

conformer	shape	relative energy (kcal/mol)
1	C1-C2-C4-C5 111°; C2-C4-C5-N6 111°	0.00
2	C1-C2-C4-C5 112°; C2-C4-C5-N6 -5°	0.88
3	C1-C2-C4-C5 14°; C2-C4-C5-N6 -110°	0.91
4	C1-C2-C4-C5 14°; C2-C4-C5-N6 -109°	0.91
5	C1-C2-C4-C5 90°; C2-C4-C5-N6 -113°	1.25

**C=C(C)CC(=N)Cc1ccccc1**

conformer	shape	relative energy (kcal/mol)
1	C1-C2-C4-C5 -114°; C2-C4-C5-N6 -106°; C4-C5-C7-C8 -172°; C5-C7-C8-C9 -87°	0.00
2	C1-C2-C4-C5 -120°; C2-C4-C5-N6 -120°; C4-C5-C7-C8 66°; C5-C7-C8-C9 -114°	0.12
3	C1-C2-C4-C5 120°; C2-C4-C5-N6 119°; C4-C5-C7-C8 -63°; C5-C7-C8-C9 117°	0.13
4	C1-C2-C4-C5 116°; C2-C4-C5-N6 115°; C4-C5-C7-C8 -60°; C5-C7-C8-C9 119°	0.44
5	C1-C2-C4-C5 15°; C2-C4-C5-N6 -103°; C4-C5-C7-C8 66°; C5-C7-C8-C9 -113°	1.09